Electron affinities of radicals, computed (isolated molecules, 298.15 K, ±0.02 eV)

radical	anion	electron affinity (eV)
[NH]N=Cc1ccco1	[NH-]N=Cc1ccco1	1.625
[NH]N=Cc1cccs1	[NH-]N=Cc1cccs1	1.735
[NH]N=Cc1ccccc1	[NH-]N=Cc1ccccc1	1.736
[NH]N=Cc1ccncc1	[NH-]N=Cc1ccncc1	2.186